Reaction thermochemistry, calculated (gas phase, 298.15 K, from a machine-learned potential, ±4 kJ/mol)

reaction	type	heat of reaction (kJ/mol)	ΔG (kJ/mol)	log10 K
CS(=O)(=O)CNC(=O)C(N)c1ccccc1 + nitric acid, O[N+](=O)[O-] → CS(=O)(=O)CNC(=O)C(N)c1cccc([N+](=O)[O-])c1 + water, O	nitration of the aromatic ring with nitric acid	-122	-114	20.0
CS(=O)(=O)CNC(=O)C(N)c1ccccc1 + methane, C → CC(N)c1ccccc1 + CS(=O)(=O)CNC=O	exchange of groups with methane	50	34	-6.0